# Bond lengths and angles of Oc1cnn(CC[C@@H]2C[C@H]3CCCC[C@@]34CSCC[C@@H]24)n1 (calculated, isolated molecules, atoms numbered as in the SMILES, hydrogens last)

bond	length (Å)
O1-C2	1.344
C2:C3	1.396
C3:N4	1.337
N4:N5	1.317
N5-C6	1.451
C6-C7	1.523
C7-C8	1.530
C8-C9	1.545
C9-C10	1.519
C10-C11	1.516
C11-C12	1.533
C12-C13	1.532
C13-C14	1.532
C14-C15	1.530
C15-C16	1.534
C16-S17	1.816
S17-C18	1.819
C18-C19	1.518
C19-C20	1.530
N5:N21	1.334
N21:C2	1.327
C20-C8	1.563
C15-C10	1.539
C20-C15	1.555
O1-H22	0.962
C3-H23	1.074
C6-H24	1.090
C6-H25	1.088
C7-H26	1.092
C7-H27	1.093
C8-H28	1.094
C9-H29	1.091
C9-H30	1.091
C10-H31	1.099
C11-H32	1.092
C11-H33	1.093
C12-H34	1.091
C12-H35	1.094
C13-H36	1.091
C13-H37	1.093
C14-H38	1.090
C14-H39	1.095
C16-H40	1.089
C16-H41	1.088
C18-H42	1.088
C18-H43	1.092
C19-H44	1.091
C19-H45	1.093
C20-H46	1.093

angle	value (degrees)
O1-C2-C3	127.4
O1-C2-N21	123.0
C3-C2-N21	109.6
C2-C3-N4	107.4
C3-N4-N5	104.4
N4-N5-C6	122.8
N4-N5-N21	115.5
C6-N5-N21	121.7
N5-C6-C7	113.5
C6-C7-C8	116.2
C7-C8-C9	109.7
C7-C8-C20	114.5
C9-C8-C20	105.2
C8-C9-C10	102.2